Computed conformers of C#C[C@H]1[C@@H]2CCCC[C@H]2CC[C@H]1SC[C@@H](C#C)N1CCCNC1 (gas phase, atoms numbered as in the SMILES, hydrogens last, ±0.1 kcal/mol)

conformer,shape,relative energy (kcal/mol)
1,C11-C12-S13-C14 -152°; C12-S13-C14-C15 -121°; S13-C14-C15-C16 177°; C14-C15-N18-C19 -116°; C2 on C3 equatorial; C5 on C4 equatorial; C8 on C9 equatorial; S13 on C12 axial; C3 on C4 equatorial; C10 on C9 equatorial; C15 on N18 axial,0.00
2,C11-C12-S13-C14 -60°; C12-S13-C14-C15 99°; S13-C14-C15-C16 63°; C14-C15-N18-C19 159°,2.36
3,C11-C12-S13-C14 -159°; C12-S13-C14-C15 44°; S13-C14-C15-C16 52°; C14-C15-N18-C19 -66°,2.84
4,C11-C12-S13-C14 -149°; C12-S13-C14-C15 149°; S13-C14-C15-C16 169°; C14-C15-N18-C19 -63°,4.48